Interaction energies of O=C(Br)CCCl and CF, Cl···C, calculated (isolated molecules, molecules kept rigid in the shapes that they have in contact, zero with the same shapes far apart, from a machine-learned potential, ±0.004 eV):

distance (Å)	interaction energy (eV)
3.56	-0.110
3.76	-0.156
3.96	-0.167
4.16	-0.160
4.36	-0.145
4.66	-0.119
4.96	-0.094
5.46	-0.064
5.96	-0.044
6.96	-0.023
7.96	-0.013
9.96	-0.006